# Enthalpies of homolysis (computed, isolated molecules, 298.15 K, some bonds left out, machine-learned potential, ±2 kJ/mol)

## O=C(OCCl)C(O)CO

bond,radicals formed,enthalpy of homolysis (kJ/mol)
O-H,[O]C(CO)C(=O)OCCl + [H],468
O-H,[O]CC(O)C(=O)OCCl + [H],452
C-H,O=C(O[CH]Cl)C(O)CO + [H],415
C-O,O=[C]C(O)CO + [O]CCl,411
C-O,[CH2]C(O)C(=O)OCCl + [OH],407
C-H,O=C(OCCl)C(O)[CH]O + [H],402
C-O,O=C([CH]CO)OCCl + [OH],382
C-C,O=[C]OCCl + O[CH]CO,379
C-O,[O]C(=O)C(O)CO + [CH2]Cl,373
C-H,O=C(OCCl)[C](O)CO + [H],359
C-Cl,[CH2]OC(=O)C(O)CO + [Cl],346
C-C,O=C([CH]O)OCCl + [CH2]O,310

## CCCNC(=O)CO[N+](=O)[O-]

bond,radicals formed,enthalpy of homolysis (kJ/mol)
N-H,CCC[N]C(=O)CO[N+](=O)[O-] + [H],456
C-H,[CH2]CCNC(=O)CO[N+](=O)[O-] + [H],426
C-N,CCC[NH] + O=[C]CO[N+](=O)[O-],417
C-H,C[CH]CNC(=O)CO[N+](=O)[O-] + [H],415
C-N,[CH2]CC + [NH]C(=O)CO[N+](=O)[O-],413
C-H,CC[CH]NC(=O)CO[N+](=O)[O-] + [H],395
C-C,[CH3] + [CH2]CNC(=O)CO[N+](=O)[O-],380
C-C,CCCN[C]=O + [CH2]O[N+](=O)[O-],363
C-C,[CH2]C + [CH2]NC(=O)CO[N+](=O)[O-],351
C-O,[CH2]C(=O)NCCC + [O][N+](=O)[O-],328
N-O,CCCNC(=O)C[O] + O=[N+][O-],163

## Nc1ccc2ccc(C=O)nc2c1

bond,radicals formed,enthalpy of homolysis (kJ/mol)
C-H,Nc1[c]c2nc(C=O)ccc2cc1 + [H],485
C-H,Nc1ccc2c[c]c(C=O)nc2c1 + [H],483
C-H,Nc1[c]cc2ccc(C=O)nc2c1 + [H],474
C-H,Nc1c[c]c2ccc(C=O)nc2c1 + [H],473
C-H,Nc1ccc2[c]cc(C=O)nc2c1 + [H],470
C-N,[NH2] + O=Cc1ccc2cc[c]cc2n1,441
C-H,Nc1ccc2ccc([C]=O)nc2c1 + [H],390
C-C,Nc1ccc2cc[c]nc2c1 + [CH]=O,390
N-H,[NH]c1ccc2ccc(C=O)nc2c1 + [H],384